Distorted molecules: computed positions (Å), displacements from the relaxed shape (Å), forces (eV/Å, ±0.009) and work on the way back, half of force times distance (eV); atoms in the order of the SMILES, hydrogens last

# CO[C@@H](N)CBr

14
positions, displacements, forces, work
C 1.55 0.49 -1.22 0.07 -0.02 -0.06 -4.46 1.15 2.39 0.24
O 0.05 0.52 -0.89 -0.06 -0.04 -0.06 2.12 -0.81 0.59 0.07
C -0.25 -0.48 0.15 0.01 -0.07 0.01 -2.21 6.74 1.80 0.24
N 0.34 -0.24 1.50 0.04 0.01 0.06 0.52 -2.81 -2.54 0.08
C -1.81 -0.43 0.18 -0.04 -0.03 -0.02 0.98 0.80 0.39 0.04
Br -2.48 1.29 0.89 -0.02 0.04 -0.05 0.26 -0.42 -0.16 0.01
H 1.73 -0.47 -1.45 -0.04 0.02 0.03 1.08 -2.99 -1.10 0.07
H 2.03 0.78 -0.33 -0.08 -0.04 0.00 0.90 0.51 0.68 0.05
H 1.60 1.17 -1.99 -0.03 -0.03 0.00 0.58 1.31 -1.62 0.03
H 0.02 -1.35 -0.20 -0.02 0.05 0.03 1.68 -4.95 -1.59 0.16
H 1.36 -0.35 1.45 0.05 0.02 0.01 -0.72 0.12 0.13 0.02
H 0.12 0.64 1.84 0.04 -0.02 0.02 -0.57 2.10 0.61 0.03
H -2.17 -1.16 0.86 -0.04 0.03 0.02 -0.41 -0.69 0.57 0.00
H -2.27 -0.52 -0.79 -0.08 -0.04 0.01 0.24 -0.06 -0.17 0.01

Sum of the work: 1.02 eV. Energy above the relaxed shape: 1.01 eV

# C(=C(\c1ccco1)C1CC1)/[C@@H]1CO1

25
positions, displacements, forces, work
C 0.00 0.79 -1.06 0.11 0.15 0.13 -3.12 -1.72 -0.50 0.33
C 0.06 0.19 0.23 0.10 0.05 0.17 -6.01 4.10 -9.40 1.00
C -1.08 0.08 0.90 0.16 0.11 0.04 -9.14 -1.61 6.44 0.69
C -1.52 -0.32 2.21 -0.08 0.17 0.08 9.74 -4.14 0.89 0.71
C -2.85 -0.53 2.35 0.00 -0.14 -0.03 -1.27 -1.84 9.33 0.01
C -3.35 -0.04 1.34 0.04 -0.15 0.09 -7.00 4.78 -9.57 0.93
O -2.42 0.29 0.43 0.02 -0.05 0.12 1.13 1.62 -3.65 0.25
C 1.20 -0.16 0.69 -0.04 0.07 -0.05 10.26 -3.62 4.90 0.45
C 1.49 -1.54 1.27 0.05 0.12 0.08 -6.46 -2.59 -4.57 0.50
C 2.14 -1.27 -0.01 -0.12 -0.17 -0.07 4.24 6.75 8.44 1.12
C 1.08 0.99 -2.04 0.04 0.04 0.00 -3.09 0.14 -2.10 0.06
C 0.91 2.01 -3.12 0.02 0.11 0.03 2.09 -3.74 0.79 0.17
O 0.98 0.33 -3.48 0.04 -0.17 -0.07 -0.11 4.10 2.50 0.44
H -1.08 0.80 -1.50 0.01 -0.05 0.11 1.98 0.62 0.85 -0.04
H -0.71 -1.08 2.81 -0.03 -0.24 0.01 -2.16 2.78 -1.12 0.31
H -3.42 -0.60 3.32 -0.05 0.06 0.04 1.06 -0.63 -1.40 0.07
H -4.56 0.37 0.87 -0.16 0.02 -0.09 4.09 -1.70 1.87 0.43
H 1.59 0.72 1.27 -0.04 0.20 -0.15 0.92 -1.22 -0.60 0.10
H 1.98 -1.88 2.05 0.05 -0.05 -0.08 2.46 -0.55 3.93 0.08
H 0.58 -2.42 1.04 -0.09 -0.05 0.11 2.10 2.85 0.88 0.12
H 3.25 -1.04 0.27 -0.05 -0.15 0.04 -1.86 0.01 -0.89 -0.03
H 2.16 -1.80 -0.77 0.14 -0.35 0.17 -1.25 -4.06 -6.91 -0.04
H 1.99 0.80 -1.62 -0.03 -0.02 0.00 2.61 -0.05 0.52 0.04
H 0.05 2.49 -3.40 0.12 0.12 -0.09 -2.33 0.07 -0.11 0.13
H 1.73 2.64 -3.36 -0.03 0.18 0.12 1.13 -0.35 -0.51 0.08

Sum of the work: 7.91 eV. Energy above the relaxed shape: 8.41 eV